Bonds broken and formed (calculated, isolated molecules, 298.15 K, bond dissociation enthalpies in kJ/mol, from a machine-learned potential, ±2 kJ/mol):

O=C(O)c1cnc[nH]1 + Br → O=C(O)Br + c1c[nH]cn1; broken C-C in O=C(O)c1cnc[nH]1 488, Br-H in Br 365; formed C-Br in O=C(O)Br 288, C-H in c1c[nH]cn1 504; ΔH 853 - 792 = 61 kJ/mol

CCc1cc(C2CC2)n[nH]1 + ClCl → Cl + CCc1[nH]nc(C2CC2)c1Cl; broken H-C in CCc1cc(C2CC2)n[nH]1 502, Cl-Cl in ClCl 242; formed H-Cl in Cl 431, C-Cl in CCc1[nH]nc(C2CC2)c1Cl 430; ΔH 744 - 861 = -117 kJ/mol